Heats of reaction, calculated (isolated molecules, 298.15 K, ±0.03 eV):

reaction	type	ΔH (eV)
CC(=O)Nc1c[nH]c2cc(Br)ccc12 + Cl (hydrogen chloride) -> CC(=O)Nc1c[nH]c2cc(Cl)ccc12 + Br (hydrogen bromide)	exchange of bromine for chlorine	0.048
CC(=O)Nc1c[nH]c2cc(Br)ccc12 + C (methane) -> CC (ethane) + O=CNc1c[nH]c2cc(Br)ccc12	exchange of groups with methane	0.380